Distorted molecules, calculated positions (Å) and forces (eV/Å, ±0.009). Atoms in the order of the SMILES, hydrogens last

# C=C/C(Cc1ccc(F)cc1)=N/C

Energy above the relaxed shape: 0.578 eV

C1: at (-2.008, 0.485, 2.077); force (1.033, 0.358, 0.263)
C2: at (-2.281, -0.398, 1.124); force (-1.569, -0.625, -0.538)
C3: at (-1.303, -1.189, 0.382); force (0.691, -0.896, -0.671)
C4: at (0.179, -1.012, 0.711); force (-0.562, 0.227, 0.683)
C5: at (0.740, 0.260, 0.103); force (1.464, -0.339, 2.055)
C6: at (0.335, 0.794, -1.087); force (-2.927, -1.259, -2.283)
C7: at (0.861, 1.894, -1.685); force (2.018, 0.560, 2.086)
C8: at (1.943, 2.509, -0.952); force (-2.690, 1.224, -5.233)
F9: at (2.457, 3.604, -1.536); force (0.336, 0.326, 0.049)
C10: at (2.413, 2.068, 0.165); force (0.840, -2.837, 5.048)
C11: at (1.779, 0.900, 0.758); force (0.783, 0.985, -0.486)
N12: at (-1.727, -1.998, -0.539); force (-0.500, 1.157, 1.073)
C13: at (-0.806, -2.768, -1.316); force (0.048, -1.437, 0.069)
H14: at (-0.974, 0.717, 2.362); force (-0.518, -0.095, -0.089)
H15: at (-2.786, 1.032, 2.571); force (-0.222, 0.108, 0.135)
H16: at (-3.348, -0.595, 0.851); force (1.082, 0.151, 0.159)
H17: at (0.326, -1.009, 1.824); force (-0.199, 0.195, -0.944)
H18: at (0.733, -1.880, 0.367); force (0.055, -0.046, -0.207)
H19: at (-0.533, 0.282, -1.597); force (0.992, 0.599, 0.469)
H20: at (0.523, 2.283, -2.607); force (-0.219, 0.356, -0.658)
H21: at (3.217, 2.547, 0.719); force (-0.175, 0.009, -0.356)
H22: at (2.148, 0.522, 1.714); force (-0.085, 0.174, -0.317)
H23: at (-1.341, -3.211, -2.154); force (-0.066, 0.120, -0.034)
H24: at (-0.435, -3.649, -0.733); force (-0.041, 0.750, -0.304)
H25: at (0.022, -2.210, -1.724); force (0.433, 0.233, 0.032)

Bond to hydrogen, length, relaxed length, force on H away from its neighbour:
C1–H14 1.097 1.081 -0.531
C1–H15 1.072 1.080 0.279
C2–H16 1.119 1.082 -1.097
C4–H17 1.123 1.091 -0.961
C4–H18 1.086 1.090 0.130
C6–H19 1.129 1.082 -1.246
C7–H20 1.056 1.079 0.776
C10–H21 1.088 1.081 -0.307
C11–H22 1.092 1.083 -0.366
C13–H23 1.088 1.086 0.010
C13–H24 1.120 1.092 -0.762
C13–H25 1.079 1.093 0.441

# COS(=O)(=O)OCF

Energy above the relaxed shape: 1.182 eV

C1: at (-0.491, 1.672, -0.830); force (0.017, 0.014, -0.001)
O2: at (-1.110, 0.585, -0.105); force (-0.037, -0.077, -0.083)
S3: at (-0.378, 0.092, 1.178); force (-0.201, 0.890, 0.702)
O4: at (0.088, 1.185, 1.938); force (-0.058, 0.052, 0.088)
O5: at (-1.194, -0.927, 1.714); force (0.031, 0.067, -0.025)
O6: at (0.950, -0.560, 0.586); force (-1.440, 1.206, 0.266)
C7: at (0.636, -1.654, -0.166); force (8.878, -3.387, 0.100)
F8: at (0.617, -1.454, -1.461); force (-1.415, 1.068, -1.759)
H9: at (-1.187, 1.906, -1.626); force (-0.005, -0.002, -0.007)
H10: at (0.459, 1.340, -1.240); force (-0.004, 0.020, -0.001)
H11: at (-0.355, 2.520, -0.167); force (0.004, -0.003, -0.002)
H12: at (1.782, -2.259, -0.057); force (-3.103, 1.120, -0.025)
H13: at (-0.007, -2.346, 0.217); force (-2.666, -0.967, 0.745)

Bond to hydrogen, length, relaxed length, force on H away from its neighbour:
C1–H9 1.083 1.083 0.008
C1–H10 1.087 1.087 -0.009
C1–H11 1.085 1.085 -0.003
C7–H12 1.300 1.084 -3.258
C7–H13 1.019 1.085 2.618